## Electron affinities of radicals (computed, isolated molecules, 298.15 K, ±0.5 kcal/mol)

radical                  anion                     electron affinity (kcal/mol)
N#C[CH]C(=O)C=[N+]=[N-]  N#C[CH-]C(=O)C=[N+]=[N-]  69.5
O=C1[CH]C(c2ccco2)CO1    O=C1[CH-]C(c2ccco2)CO1    47.7
[NH]c1ccnc(Cl)c1         [NH-]c1ccnc(Cl)c1         60.8